Interaction energies of C[SiH2]C(C)=O and ethylene oxide (C1CO1), Si···O (calculated, gas phase, molecules kept rigid in the shapes that they have in contact, zero with the same shapes far apart, machine-learned potential, ±0.004 eV)

| distance (Å) | interaction energy (eV) |
| --- | --- |
| 2.77 | -0.160 |
| 2.97 | -0.277 |
| 3.17 | -0.304 |
| 3.37 | -0.288 |
| 3.57 | -0.255 |
| 3.87 | -0.200 |
| 4.17 | -0.152 |
| 4.67 | -0.096 |
| 5.17 | -0.061 |
| 6.17 | -0.027 |
| 7.17 | -0.014 |
| 9.17 | -0.005 |